**Geometry, computed (isolated molecules, Å, at the energy minimum)**

**CS(=O)(=O)/C=C/C[SiH3], C4H10O2SSi**

Rotational constants (GHz): 3.349, 0.609, 0.588

18
CS(=O)(=O)/C=C/C[SiH3]
C 0.4597 0.8274 -0.3127
H -2.3067 2.0679 -1.2597
C -0.0198 2.1074 0.2745
C 0.8753 -0.2253 0.3923
C 0.2107 -2.8740 -0.0264
Si -1.8945 2.2429 0.1457
S 1.4367 -1.6671 -0.4267
H 0.1611 -2.9865 1.0530
H 0.9526 -0.2442 1.4716
O 2.6618 -2.0737 0.1964
H 0.4130 2.9528 -0.2640
H -0.7438 -2.5618 -0.4394
H 0.4497 0.7308 -1.3933
H -2.5154 1.1852 0.9657
H -2.3342 3.5658 0.6274
H 0.5442 -3.8019 -0.4861
O 1.3819 -1.4399 -1.8413
H 0.2676 2.1942 1.3230

**NC[C@H](N)c1nc(NO)[nH]c1[C@@H](CO)CCO, C9H19N5O3**

Rotational constants (GHz): 0.437, 0.412, 0.305

36
NC[C@H](N)c1nc(NO)[nH]c1[C@@H](CO)CCO
O 3.0731 -1.6707 2.3849
C -0.6350 3.0976 0.2532
O -0.2257 1.0506 -2.7892
N 1.3225 -0.8475 0.5022
C 1.5875 -0.0952 1.5920
H -0.2711 3.5061 1.2002
H -0.1032 -0.8419 -3.4403
H 0.0744 1.6434 -2.0729
C -0.1875 0.7150 0.7326
H -0.9815 -4.1938 -0.3239
C -0.3591 -2.4256 -1.3756
O -2.3093 -2.7347 0.0669
H 2.5284 -0.0143 3.3194
C -0.4374 -0.8984 -1.3178
H -0.3608 -2.9280 0.7313
H 1.2925 -0.3353 -2.4843
H -2.3007 -1.8448 0.4254
H -1.4904 -0.6105 -1.3456
H -1.4091 3.7632 -0.1224
H 1.8045 -1.6948 0.2639
H -1.6033 1.9988 2.5195
H 0.6822 -2.7511 -1.4855
C 0.1994 -0.2672 -2.5635
H 1.2787 2.6646 -0.3005
H 4.0101 -1.6635 2.1750
N 2.7407 -0.2806 2.3650
N 0.7216 0.8617 1.7781
H -1.8595 1.4447 -0.3295
C -1.2655 1.7332 0.5392
H -0.8843 -2.7603 -2.2713
H 0.6346 3.8930 -1.1430
N 0.4295 2.9836 -0.7514
N -2.1642 1.8999 1.6805
H -2.7205 1.0648 1.8098
C -0.9628 -3.1178 -0.1616
C 0.1511 -0.3442 -0.0608